**Computed conformers (isolated molecules, atoms numbered as in the SMILES, hydrogens last, from a machine-learned potential, ±0.004 eV)**

O=C(/C=C\O)OCCO:

| conformer | shape | relative energy (eV) |
| --- | --- | --- |
| 1 | O1-C2-C3-C4 0°; C3-C4-O5-H12 0°; O1-C2-O6-C7 0°; C2-O6-C7-C8 -178°; O6-C7-C8-O9 -63°; hydrogen bond O5-H···O1 1.76 Å | 0.000 |
| 2 | O1-C2-C3-C4 -1°; C3-C4-O5-H12 0°; O1-C2-O6-C7 0°; C2-O6-C7-C8 86°; O6-C7-C8-O9 62°; hydrogen bond O5-H···O1 1.76 Å | 0.015 |
| 3 | O1-C2-C3-C4 0°; C3-C4-O5-H12 0°; O1-C2-O6-C7 0°; C2-O6-C7-C8 -83°; O6-C7-C8-O9 -177°; hydrogen bond O5-H···O1 1.76 Å | 0.068 |
| 4 | O1-C2-C3-C4 0°; C3-C4-O5-H12 0°; O1-C2-O6-C7 1°; C2-O6-C7-C8 179°; O6-C7-C8-O9 -70°; hydrogen bond O5-H···O1 1.75 Å | 0.077 |
| 5 | O1-C2-C3-C4 0°; C3-C4-O5-H12 0°; O1-C2-O6-C7 0°; C2-O6-C7-C8 177°; O6-C7-C8-O9 178°; hydrogen bond O5-H···O1 1.76 Å | 0.088 |

N#CC[C@H]1N[C@H]1c1ccc(C(F)(F)F)cc1:

| conformer | shape | relative energy (eV) |
| --- | --- | --- |
| 1 | C2-C3-C4-N5 -160°; N5-C6-C7-C8 -33°; C9-C10-C11-F12 -94° | 0.000 |
| 2 | C2-C3-C4-N5 74°; N5-C6-C7-C8 -19°; C9-C10-C11-F12 -109° | 0.045 |
| 3 | C2-C3-C4-N5 -20°; N5-C6-C7-C8 -36°; C9-C10-C11-F12 -96° | 0.060 |

CC[Si@](C)(CF)[C@H]1CCCC[C@](Oc2cncc(C)c2)(C(=O)O)N1:

| conformer | shape | relative energy (eV) |
| --- | --- | --- |
| 1 | C1-C2-Si3-C4 -35°; C2-Si3-C5-F6 65°; C2-Si3-C7-C8 -164°; C11-C12-O13-C14 167°; C12-O13-C14-C15 -91° | 0.000 |
| 2 | C1-C2-Si3-C4 -53°; C2-Si3-C5-F6 71°; C2-Si3-C7-C8 -68°; C11-C12-O13-C14 -167°; C12-O13-C14-C15 169° | 0.064 |
| 3 | C1-C2-Si3-C4 -56°; C2-Si3-C5-F6 -172°; C2-Si3-C7-C8 61°; C11-C12-O13-C14 -168°; C12-O13-C14-C15 169° | 0.078 |
| 4 | C1-C2-Si3-C4 178°; C2-Si3-C5-F6 54°; C2-Si3-C7-C8 -65°; C11-C12-O13-C14 48°; C12-O13-C14-C15 -135° | 0.091 |
| 5 | C1-C2-Si3-C4 -58°; C2-Si3-C5-F6 -169°; C2-Si3-C7-C8 61°; C11-C12-O13-C14 -169°; C12-O13-C14-C15 -8° | 0.118 |

CC[Si@](C)(CF)[C@H]1CCCC[C@@](Oc2cncc(C)c2)(C(=O)O)N1:

| conformer | shape | relative energy (eV) |
| --- | --- | --- |
| 1 | C1-C2-Si3-C4 65°; C2-Si3-C5-F6 -50°; C2-Si3-C7-C8 -55°; C11-C12-O13-C14 -75°; C12-O13-C14-C15 -84° | 0.000 |
| 2 | C1-C2-Si3-C4 -65°; C2-Si3-C5-F6 173°; C2-Si3-C7-C8 46°; C11-C12-O13-C14 53°; C12-O13-C14-C15 -158° | 0.008 |
| 3 | C1-C2-Si3-C4 50°; C2-Si3-C5-F6 -70°; C2-Si3-C7-C8 168°; C11-C12-O13-C14 -102°; C12-O13-C14-C15 -113°; hydrogen bond N24-H···O22 2.11 Å | 0.012 |
| 4 | C1-C2-Si3-C4 -179°; C2-Si3-C5-F6 56°; C2-Si3-C7-C8 -48°; C11-C12-O13-C14 -75°; C12-O13-C14-C15 -88°; hydrogen bond N24-H···O22 2.12 Å | 0.029 |
| 5 | C1-C2-Si3-C4 48°; C2-Si3-C5-F6 167°; C2-Si3-C7-C8 170°; C11-C12-O13-C14 -103°; C12-O13-C14-C15 -111°; hydrogen bond N24-H···O22 2.12 Å | 0.042 |

CC[Si@](C)(CF)[C@@H]1CCCC[C@@](Oc2cncc(C)c2)(C(=O)O)N1:

| conformer | shape | relative energy (eV) |
| --- | --- | --- |
| 1 | C1-C2-Si3-C4 -180°; C2-Si3-C5-F6 172°; C2-Si3-C7-C8 -68°; C11-C12-O13-C14 -57°; C12-O13-C14-C15 -82° | 0.000 |
| 2 | C1-C2-Si3-C4 -29°; C2-Si3-C5-F6 59°; C2-Si3-C7-C8 -54°; C11-C12-O13-C14 -175°; C12-O13-C14-C15 -96° | 0.089 |
| 3 | C1-C2-Si3-C4 62°; C2-Si3-C5-F6 -47°; C2-Si3-C7-C8 -173°; C11-C12-O13-C14 179°; C12-O13-C14-C15 -96° | 0.109 |
| 4 | C1-C2-Si3-C4 54°; C2-Si3-C5-F6 -171°; C2-Si3-C7-C8 53°; C11-C12-O13-C14 -52°; C12-O13-C14-C15 -80° | 0.121 |
| 5 | C1-C2-Si3-C4 -65°; C2-Si3-C5-F6 -71°; C2-Si3-C7-C8 169°; C11-C12-O13-C14 170°; C12-O13-C14-C15 6° | 0.122 |

NNc1ccc(C(=O)N[C@H]2CCN[C@@H]3C[C@H]3C2)nc1Cl:

| conformer | shape | relative energy (eV) |
| --- | --- | --- |
| 1 | H21-N1-N2-C3 -99°; N1-N2-C3-C4 -20°; C5-C6-C7-O8 2°; C6-C7-N9-C10 180°; C7-N9-C10-C11 79° | 0.000 |
| 2 | H21-N1-N2-C3 81°; N1-N2-C3-C4 -21°; C5-C6-C7-O8 -1°; C6-C7-N9-C10 -179°; C7-N9-C10-C11 76° | 0.004 |
| 3 | H21-N1-N2-C3 80°; N1-N2-C3-C4 -20°; C5-C6-C7-O8 -1°; C6-C7-N9-C10 177°; C7-N9-C10-C11 149° | 0.030 |
| 4 | H21-N1-N2-C3 80°; N1-N2-C3-C4 -21°; C5-C6-C7-O8 3°; C6-C7-N9-C10 -178°; C7-N9-C10-C11 79° | 0.076 |
| 5 | H21-N1-N2-C3 -38°; N1-N2-C3-C4 -20°; C5-C6-C7-O8 1°; C6-C7-N9-C10 -178°; C7-N9-C10-C11 -66° | 0.177 |